**Calculated reaction enthalpies from bond strengths (isolated molecules, 298.15 K, bond dissociation enthalpies in kcal/mol, machine-learned potential, ±0.5 kcal/mol)**

Cc1ccc(C=O)s1 + N (ammonia) → NC=O (formamide) + Cc1cccs1 (2-methylthiophene)
Broken: C-C in Cc1ccc(C=O)s1 105.0, N-H in N (ammonia) 107.2
Formed: C-N in NC=O (formamide) 99.4, C-H in Cc1cccs1 (2-methylthiophene) 117.6
ΔH = 212.2 - 217.0 = -4.8 kcal/mol

Cc1ccc(N(C)C)s1 + C (methane) → Cc1ccc(C)s1 + CNC (dimethylamine)
Broken: C-N in Cc1ccc(N(C)C)s1 98.0, C-H in C (methane) 104.7
Formed: C-C in Cc1ccc(C)s1 108.1, N-H in CNC (dimethylamine) 93.8
ΔH = 202.7 - 201.9 = 0.8 kcal/mol

N#Cc1ccc(C=O)s1 + F (hydrogen fluoride) → O=CF + N#Cc1cccs1 (2-cyanothiophene)
Broken: C-C in N#Cc1ccc(C=O)s1 103.0, F-H in F (hydrogen fluoride) 136.3
Formed: C-F in O=CF 120.5, C-H in N#Cc1cccs1 (2-cyanothiophene) 118.1
ΔH = 239.3 - 238.6 = 0.7 kcal/mol

N#Cc1ccc(Cl)s1 + CCl (chloromethane) → C (methane) + N#Cc1cc(Cl)c(Cl)s1
Broken: H-C in N#Cc1ccc(Cl)s1 117.9, C-Cl in CCl (chloromethane) 83.6
Formed: H-C in C (methane) 104.7, C-Cl in N#Cc1cc(Cl)c(Cl)s1 98.5
ΔH = 201.5 - 203.2 = -1.7 kcal/mol